Isomers, calculated (gas phase, 298.15 K):

**C10H11NOS (±0.01 eV)**

isomer	relative enthalpy (eV)
C#C[C@@H]1c2ncsc2[C@H](CO)[C@@H]1C	0.044
C#C[C@@H]1c2ncsc2[C@@H](CO)[C@@H]1C	0.010
C#C[C@@H]1c2ncsc2[C@@H](CO)[C@H]1C	0.000
C#C[C@@H]1c2ncsc2[C@H](CO)[C@H]1C	0.000

**C13H16O3 (±0.03 eV)**

isomer	relative enthalpy (eV)
O=C(OCCc1ccccc1)OCC1CC1	1.368
CC(C)(C)c1cccc(C(=O)CC(=O)O)c1	0.000

**C10H15NO2SSi (±0.011 eV)**

isomer	relative enthalpy (eV)
C[Si](C)(C)/C=N/OC(=O)Cc1cccs1	0.001
C[Si](C)(C)/C=N\OC(=O)Cc1cccs1	0.000

**C8H15NO2 (±0.009 eV)**

isomer	relative enthalpy (eV)
CC(=O)N[C@@H]1COC[C@H](C)C1	0.053
CC(=O)N[C@@H]1COC[C@@H](C)C1	0.000